Relaxed molecules, computed positions (Å). Atoms in no particular order

atom x y z
C1 0.811 1.728 0.727
H2 -0.926 2.026 -0.284
H3 1.347 0.347 -0.924
N4 0.062 2.015 -0.516
H5 -1.830 -1.565 -0.836
H6 1.786 2.187 0.783
C7 0.186 -1.393 0.874
H8 0.249 1.680 1.649
H9 -0.314 -1.407 -1.746
H10 0.619 -0.976 1.780
C11 -1.038 -0.872 -1.114
C12 0.546 0.664 -0.254
H13 0.975 -1.923 0.320
H14 -1.471 -0.063 -1.699
N15 -0.422 -0.331 0.088
H16 -0.579 -2.117 1.152

Bonds of each atom but hydrogen, with their lengths:
C1: N4 1.479, H6 1.079, H8 1.081, C12 1.471
N4: C1 1.479, H2 1.015, C12 1.459
C7: H10 1.087, H13 1.100, N15 1.454, H16 1.089
C11: H5 1.088, H9 1.100, H14 1.088, N15 1.455
C12: C1 1.471, H3 1.091, N4 1.459, N15 1.430
N15: C7 1.454, C11 1.455, C12 1.430

SMILES: CN(C)[C@@H]1CN1

Atoms in the order of the SMILES: C7, N15, C11, C12, C1, N4

---

atom x y z
C1 0.470 -1.114 0.294
C2 0.828 -2.148 3.847
C3 0.579 -1.344 2.686
Cl4 -0.179 -0.627 -4.484
H5 0.622 1.516 -2.685
H6 0.127 0.423 3.820
H7 -1.592 3.568 -1.469
C8 -0.171 1.050 -0.771
H9 -0.302 1.810 1.814
H10 -1.126 -0.972 -2.370
C11 0.322 0.631 -2.129
N12 1.030 -2.796 4.785
H13 -1.619 0.578 -3.075
C14 0.214 -0.001 2.830
N15 -0.867 2.112 -0.577
C16 0.705 -1.898 1.415
H17 0.984 -2.936 1.307
H18 1.190 -0.017 -2.030
C19 -0.779 -0.085 -2.894
O20 -1.082 2.811 -1.766
C21 -0.024 0.773 1.710
H22 0.571 -1.559 -0.685
C23 0.099 0.227 0.426

Bonds of each atom but hydrogen, with their lengths:
C1: C16 1.388, H22 1.080, C23 1.398
C2: C3 1.434, N12 1.158
C3: C2 1.434, C14 1.399, C16 1.392
Cl4: C19 1.784
C8: C11 1.504, N15 1.284, C23 1.478
C11: H5 1.087, C8 1.504, H18 1.088, C19 1.520
N12: C2 1.158
C14: C3 1.399, H6 1.080, C21 1.382
N15: C8 1.284, O20 1.396
C16: C1 1.388, C3 1.392, H17 1.080
C19: Cl4 1.784, H10 1.087, C11 1.520, H13 1.085
O20: H7 0.960, N15 1.396
C21: H9 1.079, C14 1.382, C23 1.401
C23: C1 1.398, C8 1.478, C21 1.401

Double bond: C8=N15
Triple bond: C2#N12
Aromatic bonds: C1:C16, C1:C23, C3:C14, C3:C16, C14:C21, C21:C23

C8=N15 E: C23 and O20 on opposite sides

SMILES: N#Cc1ccc(/C(CCCl)=N/O)cc1

Atoms in the order of the SMILES: N12, C2, C3, C14, C21, C23, C8, C11, C19, Cl4, N15, O20, C1, C16